# Calculated electron affinities of radicals (gas phase, 298.15 K, from a machine-learned potential, ±1.5 kJ/mol)

{"radical": "NC[S]", "anion": "NC[S-]", "electron_affinity_kj_per_mol": 206}